Reaction enthalpies from bond strengths (calculated, gas phase, 298.15 K, bond dissociation enthalpies in kJ/mol, ±1.8 kJ/mol)

OC1(F)CCC1 + S (hydrogen sulfide) → OC1(S)CCC1 + F (hydrogen fluoride); broken C-F in OC1(F)CCC1 504.3, S-H in S (hydrogen sulfide) 380.5; formed C-S in OC1(S)CCC1 312.5, F-H in F (hydrogen fluoride) 570.3; ΔH 884.8 - 882.8 = 2.0 kJ/mol